# Acidities (computed, isolated molecules, 298.15 K, machine-learned potential, ±2 kJ/mol)

## SCCc1cccc(Cl)c1

| ion formed | atom | deprotonation enthalpy (kJ/mol) |
| --- | --- | --- |
| [S-]CCc1cccc(Cl)c1 | S | 1458 |

## CC(C)COC(=O)C(N)C=O

| ion formed | atom | deprotonation enthalpy (kJ/mol) |
| --- | --- | --- |
| CC(C)COC(=O)[C-](N)C=O | C | 1417 |
| CC(C)COC(=O)C([NH-])C=O | N | 1567 |